## Calculated bond strengths (gas phase, 298.15 K, from a machine-learned potential, ±1.9 kJ/mol)

### N#Cc1cc[nH]c1

{"bond": "N-H", "radicals_formed": "N#CC1=C[N]C=C1 + [H]", "bond_dissociation_enthalpy_kj_per_mol": 409}
{"bond": "C-H", "radicals_formed": "N#Cc1c[c][nH]c1 + [H]", "bond_dissociation_enthalpy_kj_per_mol": 505}
{"bond": "C-H", "radicals_formed": "N#Cc1[c]c[nH]c1 + [H]", "bond_dissociation_enthalpy_kj_per_mol": 507}
{"bond": "C-H", "radicals_formed": "N#Cc1[c][nH]cc1 + [H]", "bond_dissociation_enthalpy_kj_per_mol": 508}
{"bond": "C-C", "radicals_formed": "[C]#N + [c]1cc[nH]c1", "bond_dissociation_enthalpy_kj_per_mol": 596}

### CSCCC(C)SC

{"bond": "C-S", "radicals_formed": "CSCCC(C)[S] + [CH3]", "bond_dissociation_enthalpy_kj_per_mol": 296}
{"bond": "C-S", "radicals_formed": "[CH3] + CSC(C)CC[S]", "bond_dissociation_enthalpy_kj_per_mol": 297}
{"bond": "C-S", "radicals_formed": "C[CH]CCSC + C[S]", "bond_dissociation_enthalpy_kj_per_mol": 302}
{"bond": "C-S", "radicals_formed": "C[S] + [CH2]CC(C)SC", "bond_dissociation_enthalpy_kj_per_mol": 307}
{"bond": "C-C", "radicals_formed": "[CH2]SC + [CH2]C(C)SC", "bond_dissociation_enthalpy_kj_per_mol": 339}
{"bond": "C-C", "radicals_formed": "[CH2]CSC + C[CH]SC", "bond_dissociation_enthalpy_kj_per_mol": 341}
{"bond": "C-C", "radicals_formed": "CS[CH]CCSC + [CH3]", "bond_dissociation_enthalpy_kj_per_mol": 346}
{"bond": "C-H", "radicals_formed": "CSCC[C](C)SC + [H]", "bond_dissociation_enthalpy_kj_per_mol": 387}
{"bond": "C-H", "radicals_formed": "CS[CH]CC(C)SC + [H]", "bond_dissociation_enthalpy_kj_per_mol": 388}
{"bond": "C-H", "radicals_formed": "[CH2]SCCC(C)SC + [H]", "bond_dissociation_enthalpy_kj_per_mol": 390}
{"bond": "C-H", "radicals_formed": "[CH2]SC(C)CCSC + [H]", "bond_dissociation_enthalpy_kj_per_mol": 391}
{"bond": "C-H", "radicals_formed": "CSC[CH]C(C)SC + [H]", "bond_dissociation_enthalpy_kj_per_mol": 406}
{"bond": "C-H", "radicals_formed": "[CH2]C(CCSC)SC + [H]", "bond_dissociation_enthalpy_kj_per_mol": 424}